## Bonds broken and formed (calculated, gas phase, 298.15 K, bond dissociation enthalpies in kJ/mol, ±3 kJ/mol)

FC(F)(F)c1ccc(C(Br)CCCCl)cc1 + hydrogen bromide (Br) → FC(F)(F)c1ccc(C(Br)CBr)cc1 + chloroethane (CCCl): ΔH 23 kJ/mol
  broken: C-C in FC(F)(F)c1ccc(C(Br)CCCCl)cc1 369, Br-H in hydrogen bromide (Br) 365
  formed: C-Br in FC(F)(F)c1ccc(C(Br)CBr)cc1 286, C-H in chloroethane (CCCl) 425

FC(F)C(Br)CCc1cccs1 + hydrogen peroxide (OO) → OC(Cc1cccs1)C(Br)C(F)F + water (O): ΔH -265 kJ/mol
  broken: C-H in FC(F)C(Br)CCc1cccs1 417, O-O in hydrogen peroxide (OO) 210
  formed: C-O in OC(Cc1cccs1)C(Br)C(F)F 396, H-O in water (O) 496

FCCCC(S)Br + hydrogen fluoride (F) → FCCCF + SCBr: ΔH 57 kJ/mol
  broken: C-C in FCCCC(S)Br 353, F-H in hydrogen fluoride (F) 570
  formed: C-F in FCCCF 474, C-H in SCBr 392

Fc1ccc(C(Br)CCc2ccc(Cl)cc2)cc1 + methane (C) → Cc1ccc(F)cc1 + Clc1ccc(CCCBr)cc1: ΔH 19 kJ/mol
  broken: C-C in Fc1ccc(C(Br)CCc2ccc(Cl)cc2)cc1 430, C-H in methane (C) 438
  formed: C-C in Cc1ccc(F)cc1 434, C-H in Clc1ccc(CCCBr)cc1 415